Enthalpies of homolysis, computed (isolated molecules, 298.15 K, from a machine-learned potential, ±2 kJ/mol):

CSc1ccc(OC(C)=O)nn1

bond: radicals formed, enthalpy of homolysis (kJ/mol)
C-H: CSc1c[c]c(OC(C)=O)nn1 + [H] (hydrogen atom), 472.0
C-H: CSc1[c]cc(OC(C)=O)nn1 + [H] (hydrogen atom), 469.3
C-H: [CH2]C(=O)Oc1ccc(SC)nn1 + [H] (hydrogen atom), 412.3
C-O: CSc1cc[c]nn1 + CC([O])=O, 412.2
C-H: [CH2]Sc1ccc(OC(C)=O)nn1 + [H] (hydrogen atom), 399.2
C-C: CSc1ccc(O[C]=O)nn1 + [CH3] (methyl radical), 390.5
C-S: C[S] + CC(=O)Oc1cc[c]nn1, 361.4
C-O: CSc1ccc([O])nn1 + C[C]=O (acetyl radical), 325.3
C-S: [CH3] (methyl radical) + CC(=O)Oc1ccc([S])nn1, 313.5

Nc1ccc(C=NO)cc1

C-C: Nc1cc[c]cc1 + [CH]=NO, 476.1
C-H: Nc1[c]cc(C=NO)cc1 + [H] (hydrogen atom), 473.7
C-H: Nc1c[c]c(C=NO)cc1 + [H] (hydrogen atom), 472.7
C-N: [NH2] (amino radical) + ON=Cc1cc[c]cc1, 439.2
C-H: Nc1ccc([C]=NO)cc1 + [H] (hydrogen atom), 432.8
N-H: [NH]c1ccc(C=NO)cc1 + [H] (hydrogen atom), 375.1
O-H: Nc1ccc(C=N[O])cc1 + [H] (hydrogen atom), 347.0
N-O: [N]=Cc1ccc(N)cc1 + [OH] (hydroxyl radical), 261.0